Conformers, calculated (isolated molecules, atoms numbered as in the SMILES, hydrogens last, ±0.1 kcal/mol)

CP(C)c1cccc2c1C[C@@H](CO)CO2

conformer,shape,energy above the lowest (kcal/mol)
1,C1-P2-C4-C5 -103°; C10-C11-C12-O13 -177°; C11-C12-O13-H30 -170°,0.00
2,C1-P2-C4-C5 -103°; C10-C11-C12-O13 -178°; C11-C12-O13-H30 71°,0.69
3,C1-P2-C4-C5 -93°; C10-C11-C12-O13 -177°; C11-C12-O13-H30 68°,0.80
4,C1-P2-C4-C5 51°; C10-C11-C12-O13 -176°; C11-C12-O13-H30 179°,1.09
5,C1-P2-C4-C5 -50°; C10-C11-C12-O13 -177°; C11-C12-O13-H30 68°,1.16

CCc1cc(OC(C)=O)nc(C(=O)OC)n1

conformer,shape,energy above the lowest (kcal/mol)
1,C1-C2-C3-C4 104°; C4-C5-O6-C7 -45°; C5-O6-C7-C8 179°; N10-C11-C12-O13 13°; C11-C12-O14-C15 -179°,0.00
2,C1-C2-C3-C4 -113°; C4-C5-O6-C7 -46°; C5-O6-C7-C8 180°; N10-C11-C12-O13 173°; C11-C12-O14-C15 -180°,0.03
3,C1-C2-C3-C4 -111°; C4-C5-O6-C7 -45°; C5-O6-C7-C8 179°; N10-C11-C12-O13 4°; C11-C12-O14-C15 -180°,0.08
4,C1-C2-C3-C4 -110°; C4-C5-O6-C7 101°; C5-O6-C7-C8 172°; N10-C11-C12-O13 -171°; C11-C12-O14-C15 180°,0.30
5,C1-C2-C3-C4 -2°; C4-C5-O6-C7 -48°; C5-O6-C7-C8 179°; N10-C11-C12-O13 175°; C11-C12-O14-C15 -180°,0.48

COC(Cc1ccc(N)cc1)(OC)C1CC1

conformer,shape,energy above the lowest (kcal/mol)
1,C1-O2-C3-C4 64°; O2-C3-C4-C5 64°; C3-C4-C5-C6 104°; C7-C8-N9-H24 -27°; O2-C3-O12-C13 -62°,0.00
2,C1-O2-C3-C4 170°; O2-C3-C4-C5 73°; C3-C4-C5-C6 104°; C7-C8-N9-H24 -155°; O2-C3-O12-C13 62°,3.79
3,C1-O2-C3-C4 67°; O2-C3-C4-C5 -71°; C3-C4-C5-C6 114°; C7-C8-N9-H24 27°; O2-C3-O12-C13 -61°,4.01
4,C1-O2-C3-C4 139°; O2-C3-C4-C5 170°; C3-C4-C5-C6 78°; C7-C8-N9-H24 -156°; O2-C3-O12-C13 -99°,4.11
5,C1-O2-C3-C4 -76°; O2-C3-C4-C5 -62°; C3-C4-C5-C6 82°; C7-C8-N9-H24 27°; O2-C3-O12-C13 25°,4.48

CSc1cccc(NC(=O)CC2CC2)c1

conformer,shape,energy above the lowest (kcal/mol)
1,C1-S2-C3-C4 -180°; C6-C7-N8-C9 -177°; C7-N8-C9-O10 -2°; N8-C9-C11-C12 23°; C9-C11-C12-C13 -85°,0.00
2,C1-S2-C3-C4 1°; C6-C7-N8-C9 -178°; C7-N8-C9-O10 -1°; N8-C9-C11-C12 24°; C9-C11-C12-C13 -155°,0.97
3,C1-S2-C3-C4 -179°; C6-C7-N8-C9 177°; C7-N8-C9-O10 1°; N8-C9-C11-C12 -124°; C9-C11-C12-C13 87°,1.31
4,C1-S2-C3-C4 180°; C6-C7-N8-C9 172°; C7-N8-C9-O10 5°; N8-C9-C11-C12 98°; C9-C11-C12-C13 -30°,1.67

CC(=O)C/C=C(\C)[Si](C)(C)C

conformer,shape,energy above the lowest (kcal/mol)
1,C1-C2-C4-C5 -80°; C2-C4-C5-C6 103°; C5-C6-Si8-C9 -116°,0.00
2,C1-C2-C4-C5 69°; C2-C4-C5-C6 80°; C5-C6-Si8-C9 125°,0.20
3,C1-C2-C4-C5 -171°; C2-C4-C5-C6 171°; C5-C6-Si8-C9 4°,0.55
4,C1-C2-C4-C5 178°; C2-C4-C5-C6 -132°; C5-C6-Si8-C9 124°,0.65